Geometry (calculated, gas phase, Å, at the energy minimum)

CO/C(CC1CCC1)=N/CP(C)C, C10H20NOP:

Rotational constants (GHz): 0.798, 0.459, 0.347

33
CO/C(CC1CCC1)=N/CP(C)C
C 1.1944 -2.4068 -2.2215
O 0.3143 -1.2872 -2.2132
C 0.6193 -0.3088 -1.3334
C -0.3798 0.8119 -1.4224
C -1.8147 0.3148 -1.4366
C -2.9435 1.3417 -1.1970
C -3.6909 0.2557 -0.3922
C -2.3394 -0.4714 -0.2143
N 1.6396 -0.4264 -0.5869
C 1.9748 0.6300 0.3466
P 1.0681 0.4129 1.9497
C 1.9980 1.6470 2.9439
C 1.8873 -1.1242 2.5252
H 1.1975 -2.8976 -1.2505
H 2.2102 -2.0954 -2.4549
H 0.8084 -3.0720 -2.9868
H -0.1763 1.3831 -2.3328
H -0.2440 1.4800 -0.5737
H -2.0084 -0.2503 -2.3472
H -3.4363 1.7759 -2.0645
H -2.5995 2.1430 -0.5412
H -4.2239 0.5647 0.5038
H -4.3656 -0.3128 -1.0303
H -1.8324 -0.1504 0.6966
H -2.3263 -1.5580 -0.2694
H 3.0479 0.5786 0.5438
H 1.7591 1.6349 -0.0301
H 3.0773 1.5093 2.8572
H 1.7145 1.5544 3.9917
H 1.7398 2.6533 2.6154
H 1.5952 -1.9471 1.8751
H 1.5608 -1.3524 3.5391
H 2.9745 -1.0303 2.5107

CO/C(C[C@@H]1CO1)=N/CC#N, C7H10N2O2:

Rotational constants (GHz): 1.098, 0.994, 0.614

21
CO/C(C[C@@H]1CO1)=N/CC#N
C -2.0380 -0.2273 2.3479
O -0.6725 -0.1265 1.9390
C -0.4721 0.2183 0.6570
C 1.0012 0.2470 0.3463
C 1.4915 -1.1135 -0.0689
C 2.5440 -1.2576 -1.0700
O 1.1728 -1.5033 -1.4086
N -1.4588 0.4418 -0.1097
C -1.1806 0.7774 -1.5007
C -0.6910 2.1561 -1.6425
N -0.2781 3.2329 -1.7270
H -2.0039 -0.4996 3.3966
H -2.5436 0.7248 2.2093
H -2.5532 -0.9866 1.7648
H 1.5275 0.5585 1.2478
H 1.2140 0.9669 -0.4417
H 1.3592 -1.9065 0.6586
H 3.1741 -2.1366 -1.0655
H 2.9669 -0.3656 -1.5150
H -0.4509 0.1053 -1.9561
H -2.1085 0.6940 -2.0617

CO/C(C[C@@H]1CO1)=N\CC#N, C7H10N2O2:

Rotational constants (GHz): 2.176, 0.691, 0.604

21
CO/C(C[C@@H]1CO1)=N\CC#N
C 0.6819 1.7329 1.2368
O -0.3824 0.8204 0.9666
C -0.4511 0.1886 -0.2188
C 0.5750 0.4520 -1.2843
C 1.7907 -0.4373 -1.1595
C 1.6916 -1.8348 -0.7547
O 2.1697 -0.8351 0.1604
N -1.3860 -0.6439 -0.4512
C -2.3314 -0.8621 0.6390
C -3.2236 0.2895 0.8333
N -3.9312 1.1934 0.9701
H 0.5555 2.0172 2.2754
H 0.5968 2.6198 0.6111
H 1.6467 1.2521 1.1019
H 0.8842 1.4960 -1.2720
H 0.0961 0.2567 -2.2415
H 2.6279 -0.1521 -1.7869
H 0.7170 -2.2385 -0.5160
H 2.4450 -2.5359 -1.0871
H -2.9463 -1.7231 0.3902
H -1.8262 -1.0560 1.5871

CO/C(C[C@@H]1CO1)=N/CC(C)=O, C8H13NO3:

Rotational constants (GHz): 0.965, 0.755, 0.494

25
CO/C(C[C@@H]1CO1)=N/CC(C)=O
C 0.2247 -2.3503 -2.5219
O -0.2069 -1.0059 -2.3203
C -0.0355 -0.5220 -1.0731
C -0.5807 0.8793 -0.9879
C -2.0507 0.8735 -0.6723
C -2.6600 1.9637 0.0830
O -2.3902 0.7038 0.7094
N 0.4762 -1.2442 -0.1679
C 0.6449 -0.6885 1.1510
C 1.8438 0.2385 1.2754
C 2.3438 0.4601 2.6790
O 2.3450 0.7783 0.3161
H 0.0175 -2.5667 -3.5643
H 1.2871 -2.4424 -2.3098
H -0.3214 -3.0275 -1.8692
H -0.4211 1.3580 -1.9537
H -0.0464 1.4510 -0.2336
H -2.6800 0.3032 -1.3463
H -3.7096 2.1896 -0.0492
H -2.0338 2.7807 0.4192
H 0.7755 -1.5054 1.8616
H -0.2268 -0.1178 1.4959
H 1.5107 0.6075 3.3662
H 3.0131 1.3140 2.7053
H 2.8809 -0.4306 3.0071

CO/C(C[C@@H]1CO1)=N/CC1CCC1, C10H17NO2:

Rotational constants (GHz): 1.017, 0.513, 0.415

30
CO/C(C[C@@H]1CO1)=N/CC1CCC1
C 3.0873 -0.0550 0.3072
O 2.2847 -1.2163 0.1116
C 1.1165 -1.0119 -0.5391
C 0.3315 -2.2972 -0.5974
C -0.6406 -2.3697 0.5508
C -0.2450 -2.9546 1.8281
O -1.0818 -3.6754 0.9138
N 0.8103 0.1404 -0.9613
C -0.4575 0.3700 -1.6244
C -1.2285 1.4915 -0.9510
C -1.5242 1.4092 0.5640
C -1.3159 2.9381 0.6362
C -0.5321 2.8453 -0.6916
H 3.9747 -0.4006 0.8264
H 3.3481 0.3965 -0.6470
H 2.5528 0.6813 0.9047
H 1.0222 -3.1342 -0.5259
H -0.2043 -2.3744 -1.5416
H -1.4258 -1.6205 0.5567
H -0.7352 -2.6372 2.7387
H 0.7595 -3.3445 1.9318
H -1.0948 -0.5197 -1.6667
H -0.2444 0.6653 -2.6551
H -2.1596 1.6511 -1.4992
H -2.4846 1.0032 0.8781
H -0.7204 0.8842 1.0812
H -0.7989 3.3380 1.5053
H -2.2564 3.4710 0.5050
H 0.5304 2.6896 -0.5134
H -0.6685 3.6365 -1.4259

CO/C(C[C@@H]1CO1)=N\CC1CCC1, C10H17NO2:

Rotational constants (GHz): 0.943, 0.497, 0.352

30
CO/C(C[C@@H]1CO1)=N\CC1CCC1
C -0.2325 -1.5413 3.4940
O -0.7364 -1.0284 2.2671
C 0.1021 -0.3556 1.4291
C 1.5032 -0.0748 1.8929
C 2.2857 0.7026 0.8765
C 3.1809 0.0347 -0.0561
O 3.6998 0.7121 1.0970
N -0.2985 0.0395 0.2971
C -1.6735 -0.2563 -0.0807
C -1.9342 0.1533 -1.5136
C -1.5859 1.5892 -1.9639
C -1.1416 1.0041 -3.3227
C -0.9997 -0.3682 -2.6275
H 0.1356 -0.7466 4.1408
H -1.0741 -2.0295 3.9735
H 0.5574 -2.2720 3.3260
H 2.0312 -1.0058 2.1074
H 1.4737 0.4874 2.8296
H 1.8694 1.6584 0.5867
H 3.4143 0.5026 -1.0030
H 3.2643 -1.0450 -0.0245
H -2.3578 0.2765 0.5875
H -1.8830 -1.3227 0.0484
H -2.9731 -0.0731 -1.7640
H -2.3797 2.3342 -1.9572
H -0.7309 1.9572 -1.3983
H -0.2582 1.4283 -3.7948
H -1.9620 1.0017 -4.0392
H 0.0070 -0.5037 -2.2337
H -1.3035 -1.2589 -3.1745